# Computed conformers of CC(C)c1cnccc1/C=C\N(C(=O)O)C(=O)Nc1ccccc1 (isolated molecules, atoms numbered as in the SMILES, hydrogens last, from a machine-learned potential, ±0.004 eV)

conformer: shape | relative energy (eV)
1: C1-C2-C4-C5 68°; C8-C9-C10-C11 122°; C10-C11-N12-C13 130°; C11-N12-C13-O14 -2°; N12-C13-O15-H37 4°; hydrogen bond O15-H···O17 1.62 Å | 0.000
2: C1-C2-C4-C5 89°; C8-C9-C10-C11 55°; C10-C11-N12-C13 65°; C11-N12-C13-O14 -176°; N12-C13-O15-H37 -179°; hydrogen bond N18-H···O14 1.79 Å | 0.077
3: C1-C2-C4-C5 89°; C8-C9-C10-C11 53°; C10-C11-N12-C13 63°; C11-N12-C13-O14 -175°; N12-C13-O15-H37 -179°; hydrogen bond N18-H···O14 1.80 Å | 0.077
4: C1-C2-C4-C5 -108°; C8-C9-C10-C11 -46°; C10-C11-N12-C13 130°; C11-N12-C13-O14 -179°; N12-C13-O15-H37 180°; hydrogen bond N18-H···O14 1.82 Å | 0.151
5: C1-C2-C4-C5 119°; C8-C9-C10-C11 92°; C10-C11-N12-C13 -68°; C11-N12-C13-O14 172°; N12-C13-O15-H37 177°; hydrogen bond N18-H···O14 1.81 Å | 0.229